**Computed conformers (gas phase, atoms numbered as in the SMILES, hydrogens last, machine-learned potential, ±0.1 kcal/mol)**

**C[S@](=O)COC(=O)/C=C/C(F)(F)F**

conformer: shape | relative energy (kcal/mol)
1: C1-S2-C4-O5 54°; S2-C4-O5-C6 -105°; C4-O5-C6-O7 0°; O5-C6-C8-C9 -180°; C8-C9-C10-F11 0° | 0.00
2: C1-S2-C4-O5 -171°; S2-C4-O5-C6 84°; C4-O5-C6-O7 1°; O5-C6-C8-C9 180°; C8-C9-C10-F11 -1° | 0.09
3: C1-S2-C4-O5 -66°; S2-C4-O5-C6 -87°; C4-O5-C6-O7 -1°; O5-C6-C8-C9 -179°; C8-C9-C10-F11 -121° | 0.14
4: C1-S2-C4-O5 -74°; S2-C4-O5-C6 106°; C4-O5-C6-O7 -1°; O5-C6-C8-C9 -180°; C8-C9-C10-F11 121° | 0.40
5: C1-S2-C4-O5 -173°; S2-C4-O5-C6 86°; C4-O5-C6-O7 3°; O5-C6-C8-C9 5°; C8-C9-C10-F11 -122° | 0.46

**C[S@](=O)COC(=O)/C=C\C(F)(F)F**

1: C1-S2-C4-O5 63°; S2-C4-O5-C6 97°; C4-O5-C6-O7 11°; O5-C6-C8-C9 -26°; C8-C9-C10-F11 -166° | 0.00
2: C1-S2-C4-O5 54°; S2-C4-O5-C6 -104°; C4-O5-C6-O7 -1°; O5-C6-C8-C9 -173°; C8-C9-C10-F11 176° | 0.31
3: C1-S2-C4-O5 -66°; S2-C4-O5-C6 -92°; C4-O5-C6-O7 0°; O5-C6-C8-C9 11°; C8-C9-C10-F11 173° | 0.45
4: C1-S2-C4-O5 -171°; S2-C4-O5-C6 86°; C4-O5-C6-O7 1°; O5-C6-C8-C9 -172°; C8-C9-C10-F11 -67° | 0.58
5: C1-S2-C4-O5 -72°; S2-C4-O5-C6 105°; C4-O5-C6-O7 1°; O5-C6-C8-C9 156°; C8-C9-C10-F11 -48° | 0.73

**C[S@](=O)COC(=O)/C=C/C(F)F**

1: C1-S2-C4-O5 64°; S2-C4-O5-C6 95°; C4-O5-C6-O7 12°; O5-C6-C8-C9 -179°; C8-C9-C10-F11 -127° | 0.00
2: C1-S2-C4-O5 -172°; S2-C4-O5-C6 86°; C4-O5-C6-O7 2°; O5-C6-C8-C9 -179°; C8-C9-C10-F11 121° | 0.17
3: C1-S2-C4-O5 -65°; S2-C4-O5-C6 -86°; C4-O5-C6-O7 -1°; O5-C6-C8-C9 -177°; C8-C9-C10-F11 -124° | 0.18
4: C1-S2-C4-O5 -172°; S2-C4-O5-C6 84°; C4-O5-C6-O7 2°; O5-C6-C8-C9 3°; C8-C9-C10-F11 -123° | 0.55
5: C1-S2-C4-O5 -64°; S2-C4-O5-C6 -88°; C4-O5-C6-O7 -1°; O5-C6-C8-C9 1°; C8-C9-C10-F11 -122° | 0.61

**C[S@](=O)COC(=O)/C=C/C1CCC1**

1: C1-S2-C4-O5 -63°; S2-C4-O5-C6 -88°; C4-O5-C6-O7 -1°; O5-C6-C8-C9 -179°; C8-C9-C10-C11 130° | 0.00
2: C1-S2-C4-O5 -63°; S2-C4-O5-C6 -89°; C4-O5-C6-O7 -1°; O5-C6-C8-C9 -1°; C8-C9-C10-C11 -130° | 0.59
3: C1-S2-C4-O5 -176°; S2-C4-O5-C6 176°; C4-O5-C6-O7 -1°; O5-C6-C8-C9 178°; C8-C9-C10-C11 127° | 1.30
4: C1-S2-C4-O5 56°; S2-C4-O5-C6 -174°; C4-O5-C6-O7 3°; O5-C6-C8-C9 7°; C8-C9-C10-C11 130° | 1.42
5: C1-S2-C4-O5 -176°; S2-C4-O5-C6 -176°; C4-O5-C6-O7 -2°; O5-C6-C8-C9 -1°; C8-C9-C10-C11 -126° | 1.52